Bond lengths and angles of CCO[C@@]1(NC)CC[C@H]2[C@@H](C1)SCC[C@@H]2N(C)COC, calculated (isolated molecules, atoms numbered as in the SMILES, hydrogens last):

bond: length (Å)
- C1-C2: 1.510
- C2-O3: 1.422
- O3-C4: 1.421
- C4-N5: 1.457
- N5-C6: 1.455
- C4-C7: 1.527
- C7-C8: 1.525
- C8-C9: 1.533
- C9-C10: 1.538
- C10-C11: 1.528
- C10-S12: 1.810
- S12-C13: 1.803
- C13-C14: 1.519
- C14-C15: 1.531
- C15-N16: 1.464
- N16-C17: 1.448
- N16-C18: 1.436
- C18-O19: 1.408
- O19-C20: 1.413
- C11-C4: 1.531
- C15-C9: 1.545

angle: value (degrees)
- C1-C2-O3: 107.5
- C2-O3-C4: 116.1
- O3-C4-N5: 107.2
- O3-C4-C7: 111.8
- O3-C4-C11: 103.6
- N5-C4-C7: 110.8
- N5-C4-C11: 113.0
- C7-C4-C11: 110.1
- C4-N5-C6: 117.2
- C4-C7-C8: 110.9
- C7-C8-C9: 112.3
- C8-C9-C10: 107.6
- C8-C9-C15: 113.4
- C10-C9-C15: 113.2